**Calculated interaction energies (gas phase, molecules kept rigid in the shapes that they have in contact, zero with the same shapes far apart, ±0.004 eV)**

N=CCN and 2-pyridone (O=c1cccc[nH]1), N···H

| distance (Å) | interaction energy (eV) |
| --- | --- |
| 1.53 | -0.262 |
| 1.73 | -0.486 |
| 1.93 | -0.538 |
| 2.13 | -0.509 |
| 2.33 | -0.448 |
| 2.63 | -0.345 |
| 2.93 | -0.254 |
| 3.43 | -0.148 |
| 3.93 | -0.086 |
| 4.93 | -0.032 |
| 5.93 | -0.013 |
| 7.93 | -0.004 |

C#CCC1=CC1 and N-methylacetamide (CNC(C)=O), C···C

| distance (Å) | interaction energy (eV) |
| --- | --- |
| 2.88 | -0.171 |
| 3.08 | -0.266 |
| 3.28 | -0.288 |
| 3.48 | -0.275 |
| 3.68 | -0.247 |
| 3.98 | -0.198 |
| 4.28 | -0.154 |
| 4.78 | -0.098 |
| 5.28 | -0.062 |
| 6.28 | -0.026 |
| 7.28 | -0.012 |
| 9.28 | -0.004 |